A distorted molecule, calculated forces (eV/Å, ±0.009) and positions (Å). Atoms in the order of the SMILES, hydrogens last

# C[S@@](=O)CC[S@@](C)=O

Energy above the relaxed shape: 5.394 eV

atom  Fx (eV/Å)  Fy (eV/Å)  Fz (eV/Å)  x (Å)   y (Å)   z (Å)
C1    -2.335     -9.201     -0.149     2.684   -0.700  1.638
S2    0.291      18.822     5.610      1.701   -0.799  0.166
O3    -0.764     -15.542    -6.958     1.649   -1.905  -0.509
C4    2.342      -1.090     -2.855     0.028   -0.274  0.880
C5    4.969      -1.683     0.856      -1.049  -0.234  -0.273
S6    -4.804     1.813      0.630      -0.532  1.211   -1.232
C7    9.246      -6.591     -7.291     -2.277  1.142   -2.160
O8    1.614      -0.902     -0.779     -0.921  2.359   -0.291
H9    1.378      2.245      -0.768     2.113   -1.599  2.299
H10   0.368      0.802      -0.128     3.588   -1.273  1.428
H11   0.201      4.082      1.968      2.737   0.118   2.182
H12   -1.502     -2.004     1.806      0.006   -0.892  1.699
H13   0.381      2.232      0.586      0.196   0.669   1.266
H14   -3.227     0.580      0.137      -1.812  -0.174  0.409
H15   -0.820     0.462      -0.039     -0.874  -1.182  -0.812
H16   0.017      2.031      -1.817     -2.366  1.776   -2.951
H17   -0.759     3.125      1.440      -2.195  -0.020  -2.662
H18   -6.598     0.820      7.753      -2.859  1.223   -1.468